**Bond strengths, computed (gas phase, 298.15 K, ±0.5 kcal/mol)**

CC(C)(C)CNC(=O)CN:

| bond | radicals formed | bond dissociation enthalpy (kcal/mol) |
| --- | --- | --- |
| N-H | CC(C)(C)C[N]C(=O)CN + [H] | 108.3 |
| C-H | [CH2]C(C)(C)CNC(=O)CN + [H] | 102.3 |
| N-H | CC(C)(C)CNC(=O)C[NH] + [H] | 99.6 |
| C-N | [CH2]C(C)(C)C + [NH]C(=O)CN | 99.0 |
| C-N | CC(C)(C)C[NH] + NC[C]=O | 97.7 |
| C-H | CC(C)(C)[CH]NC(=O)CN + [H] | 94.2 |
| C-C | [CH3] + C[C](C)CNC(=O)CN | 88.4 |
| C-H | CC(C)(C)CNC(=O)[CH]N + [H] | 86.3 |
| C-N | [CH2]C(=O)NCC(C)(C)C + [NH2] | 84.4 |
| C-C | CC(C)(C)CN[C]=O + [CH2]N | 82.5 |
| C-C | C[C](C)C + [CH2]NC(=O)CN | 81.0 |

CC(C)C(N)C(=O)NCBr:

| bond | radicals formed | bond dissociation enthalpy (kcal/mol) |
| --- | --- | --- |
| N-H | CC(C)C(N)C(=O)[N]CBr + [H] | 111.2 |
| C-H | [CH2]C(C)C(N)C(=O)NCBr + [H] | 103.3 |
| N-H | CC(C)C([NH])C(=O)NCBr + [H] | 100.3 |
| C-N | CC(C)C(N)[C]=O + [NH]CBr | 98.6 |
| C-N | CC(C)C(N)C([NH])=O + [CH2]Br | 98.4 |
| C-H | CC(C)C(N)C(=O)N[CH]Br + [H] | 96.2 |
| C-H | C[C](C)C(N)C(=O)NCBr + [H] | 96.1 |
| C-C | [CH3] + C[CH]C(N)C(=O)NCBr | 89.2 |
| C-H | CC(C)[C](N)C(=O)NCBr + [H] | 86.2 |
| C-C | CC(C)[CH]N + O=[C]NCBr | 85.4 |
| C-N | CC(C)[CH]C(=O)NCBr + [NH2] | 82.8 |
| C-C | C[CH]C + N[CH]C(=O)NCBr | 76.0 |
| C-Br | [CH2]NC(=O)C(N)C(C)C + [Br] | 64.4 |

CC(C)C(N)C(=O)NCC#N:

| bond | radicals formed | bond dissociation enthalpy (kcal/mol) |
| --- | --- | --- |
| N-H | CC(C)C(N)C(=O)[N]CC#N + [H] | 111.5 |
| C-C | [CH2]NC(=O)C(N)C(C)C + [C]#N | 110.2 |
| C-H | [CH2]C(C)C(N)C(=O)NCC#N + [H] | 102.4 |
| N-H | CC(C)C([NH])C(=O)NCC#N + [H] | 100.4 |
| C-N | CC(C)C(N)[C]=O + N#CC[NH] | 98.8 |
| C-H | C[C](C)C(N)C(=O)NCC#N + [H] | 96.6 |
| C-C | [CH3] + C[CH]C(N)C(=O)NCC#N | 88.1 |
| C-N | CC(C)C(N)C([NH])=O + [CH2]C#N | 87.8 |
| C-H | CC(C)[C](N)C(=O)NCC#N + [H] | 85.6 |
| C-C | CC(C)[CH]N + N#CCN[C]=O | 85.5 |
| C-H | CC(C)C(N)C(=O)N[CH]C#N + [H] | 84.1 |
| C-N | CC(C)[CH]C(=O)NCC#N + [NH2] | 83.3 |
| C-C | C[CH]C + N#CCNC(=O)[CH]N | 76.0 |

CC(C)C(N)C(=O)NCC(=O)O:

| bond | radicals formed | bond dissociation enthalpy (kcal/mol) |
| --- | --- | --- |
| O-H | CC(C)C(N)C(=O)NCC([O])=O + [H] | 110.9 |
| N-H | CC(C)C(N)C(=O)[N]CC(=O)O + [H] | 110.5 |
| C-O | CC(C)C(N)C(=O)NC[C]=O + [OH] | 109.8 |
| C-H | [CH2]C(C)C(N)C(=O)NCC(=O)O + [H] | 101.6 |
| N-H | CC(C)C([NH])C(=O)NCC(=O)O + [H] | 101.6 |
| C-N | CC(C)C(N)[C]=O + [NH]CC(=O)O | 98.5 |
| C-H | C[C](C)C(N)C(=O)NCC(=O)O + [H] | 98.4 |
| C-N | CC(C)C(N)C([NH])=O + [CH2]C(=O)O | 93.9 |
| C-C | [CH3] + C[CH]C(N)C(=O)NCC(=O)O | 89.4 |
| C-H | CC(C)[C](N)C(=O)NCC(=O)O + [H] | 85.8 |
| C-C | [CH2]NC(=O)C(N)C(C)C + O=[C]O | 85.5 |
| C-H | CC(C)C(N)C(=O)N[CH]C(=O)O + [H] | 84.1 |
| C-C | CC(C)[CH]N + O=[C]NCC(=O)O | 84.1 |
| C-N | CC(C)[CH]C(=O)NCC(=O)O + [NH2] | 82.7 |
| C-C | C[CH]C + N[CH]C(=O)NCC(=O)O | 75.9 |